## Calculated bonds broken and formed (gas phase, 298.15 K, bond dissociation enthalpies in kJ/mol, ±2 kJ/mol)

ON=CCc1ccc(Cl)cc1 + O → OCC=NO + Clc1ccccc1; broken C-C in ON=CCc1ccc(Cl)cc1 372, O-H in O 496; formed C-O in OCC=NO 332, C-H in Clc1ccccc1 475; ΔH 868 - 807 = 61 kJ/mol

ON=CCc1ccco1 + F → Fc1ccco1 + CC=NO; broken C-C in ON=CCc1ccco1 406, F-H in F 570; formed C-F in Fc1ccco1 547, C-H in CC=NO 367; ΔH 976 - 914 = 62 kJ/mol

C#CC(=O)CC1CC1 + Cl → O=C(Cl)CC1CC1 + C#C; broken C-C in C#CC(=O)CC1CC1 480, Cl-H in Cl 431; formed C-Cl in O=C(Cl)CC1CC1 354, C-H in C#C 557; ΔH 911 - 911 = 0 kJ/mol